Heats of reaction, calculated (isolated molecules, 298.15 K, machine-learned potential, ±0.03 eV):

reaction: reaction enthalpy (eV) | ΔG (eV) | log10 K
COC(=O)c1ccc2ccc(SC)cc2n1 + methane, C → methyl formate, COC=O + CSc1ccc2ccc(C)nc2c1: 0.234 | 0.107 | -1.8
COC(=O)c1ccc2ccc(SC)cc2n1 + water, O → methanol, CO + CSc1ccc2ccc(C(=O)O)nc2c1: 0.060 | 0.018 | -0.3
C=CC(CC(C=C)C1CO1)OC(F)(F)F + 1,3-butadiene, C=CC=C → C=CC(CC(OC(F)(F)F)C1CC=CCC1)C1CO1: -1.683 | -0.988 | 16.7
C=CC(CC(C=C)C1CO1)OC(F)(F)F + water, O → C=CC(CC(CCO)OC(F)(F)F)C1CO1: -0.303 | 0.200 | -3.4
CC(=O)CCOC(=O)CC(C)(C)C + methane, C → ethane, CC + CC(C)(C)CC(=O)OCCC=O: 0.458 | 0.425 | -7.2
CC(=O)CCOC(=O)CC(C)(C)C + hydroxylamine, NO → CC(CCOC(=O)CC(C)(C)C)=NO + water, O: -0.475 | -0.388 | 6.6
CC(=O)COC=CC#N + hydrogen bromide, Br → CC(=O)COC(Br)CC#N: -0.596 | -0.168 | 2.8
CC(=O)COC=CC#N + methane, C → C=COCC(C)=O + acetonitrile, CC#N: 0.146 | 0.077 | -1.3
NCc1ccc([N+](=O)[O-])nc1 + 3 hydrogen, [H][H] → NCc1ccc(N)nc1 + 2 water, O: -5.059 | -4.913 | 83.0
NCc1ccc([N+](=O)[O-])nc1 + chlorine, ClCl → NCc1cnc([N+](=O)[O-])cc1Cl + hydrogen chloride, Cl: -1.222 | -1.184 | 20.0
CS(=O)(=O)N1CCN(Cl)CC1 + chlorine, ClCl → O=S(=O)(CCl)N1CCN(Cl)CC1 + hydrogen chloride, Cl: -0.999 | -0.970 | 16.4
CS(=O)(=O)N1CCN(Cl)CC1 + chlorine, ClCl → CS(=O)(=O)N1CCN(Cl)CC1Cl + hydrogen chloride, Cl: -1.357 | -1.321 | 22.3
CC(=O)C(C=O)C=CN(C)C + hydrogen chloride, Cl → CC(=O)C(C=O)C(Cl)CN(C)C: -0.513 | 0.009 | -0.2
CC(=O)C(C=O)C=CN(C)C + hydrogen peroxide, OO → CC(=O)C(C=CN(C)C)C(=O)O + water, O: -3.837 | -3.739 | 63.2
CC(=O)Oc1cnccc1C(C)=O + hydroxylamine, NO → CC(=O)Oc1cnccc1C(C)=NO + water, O: -0.492 | -0.442 | 7.5
CC(=O)Oc1cnccc1C(C)=O + water, O → acetic acid, CC(=O)O + CC(=O)c1ccncc1O: -0.401 | -0.436 | 7.4